**Enthalpies of isomers (calculated, gas phase, 298.15 K)**

C6H11NO2 (±0.018 eV)

{"isomer": "NCOC(=O)CC1CC1", "relative_enthalpy_ev": 0.000}
{"isomer": "NCC(=O)OCC1CC1", "relative_enthalpy_ev": 0.165}

C7H12O2S (±0.02 eV)

{"isomer": "CCCOC(=S)CC(C)=O", "relative_enthalpy_ev": 0.000}
{"isomer": "C#CCC(C)(C)S(C)(=O)=O", "relative_enthalpy_ev": 1.397}
{"isomer": "C=CS(=O)(=O)CCC1CC1", "relative_enthalpy_ev": 1.523}
{"isomer": "C=C[C@@H](S)OC/C=C/OC", "relative_enthalpy_ev": 1.824}

C7H8N2O4 (±0.02 eV)

{"isomer": "COC(=O)c1nc(OC(C)=O)c[nH]1", "relative_enthalpy_ev": 0.000}
{"isomer": "COC(=O)c1c[nH]c(C(=O)OC)n1", "relative_enthalpy_ev": 0.049}
{"isomer": "COC(=O)c1coc(NC(C)=O)n1", "relative_enthalpy_ev": 0.223}
{"isomer": "CC(=O)NN(C(=O)O)c1ccco1", "relative_enthalpy_ev": 1.033}
{"isomer": "COC(=O)c1cc(NC(C)=O)on1", "relative_enthalpy_ev": 1.330}
{"isomer": "COC(=O)c1cnncc1C(O)O", "relative_enthalpy_ev": 1.458}
{"isomer": "N#CC/C=N\\OC(=O)CCC(=O)O", "relative_enthalpy_ev": 1.540}
{"isomer": "C=CC[C@@H]1C(=O)NC(=O)[C@H]1[N+](=O)[O-]", "relative_enthalpy_ev": 2.820}

C7H9N3 (±0.009 eV)

{"isomer": "C1C[C@@H]2c3n[nH]nc3C[C@H]12", "relative_enthalpy_ev": 0.000}
{"isomer": "C1C[C@@H]2c3n[nH]nc3C[C@@H]12", "relative_enthalpy_ev": 1.087}

C6H12N2O3 (±0.009 eV)

{"isomer": "CO[C@@]1(O)CCN[C@@H]1C(N)=O", "relative_enthalpy_ev": 0.000}
{"isomer": "CO[C@@]1(O)CCN[C@H]1C(N)=O", "relative_enthalpy_ev": 0.056}

C4H11NOSi (±0.007 eV)

{"isomer": "COC[C@@H]1N[C@H]1[SiH3]", "relative_enthalpy_ev": 0.000}
{"isomer": "COC[C@@H]1N[C@@H]1[SiH3]", "relative_enthalpy_ev": 0.005}